## Bonds broken and formed (calculated, isolated molecules, 298.15 K, bond dissociation enthalpies in kcal/mol, machine-learned potential, ±0.6 kcal/mol)

O=C1OC(S)CC1Cc1ccccc1 + OO -> O=C1OC(S)CC1CO + Oc1ccccc1
Broken: C-C in O=C1OC(S)CC1Cc1ccccc1 104.3, O-O in OO 50.1
Formed: C-O in O=C1OC(S)CC1CO 96.5, C-O in Oc1ccccc1 111.3
ΔH = 154.4 - 207.8 = -53.4 kcal/mol